## Tautomeric equilibria (computed, gas phase, 298.15 K, ±0.3 to 0.7 kcal/mol)

tautomer A	tautomer B	ΔH (A to B) (kcal/mol)	ΔG (A to B) (kcal/mol)
OC=C1NC1[SiH3]	O=CC1NC1[SiH3]	-20.2	-19.8
OC=C1NC1c1ccc(C(F)(F)F)cc1	O=CC1NC1c1ccc(C(F)(F)F)cc1	-21.6	-21.2
[O-][N+](O)=C1NC1CO	O=[N+]([O-])C1NC1CO	-31.7	-31.0
C=C(C)C1OC1=C(O)OC	C=C(C)C1OC1C(=O)OC	-38.3	-37.5
C=C(O)C1OC1C#N	CC(=O)C1OC1C#N	-8.9	-9.7
CC(O)=C1OC1C#N	CC(=O)C1OC1C#N	-21.2	-20.9
CC(O)=C1OC1C(=O)O	CC(=O)C1OC1C(=O)O	-21.2	-21.3
C=C(O)C1OC1C(=O)O	CC(=O)C1OC1C(=O)O	-9.5	-10.6
CC(=O)C1OC1=C(O)O	CC(=O)C1OC1C(=O)O	-38.2	-37.2
CC(O)=C1OC1=C(O)O	CC(=O)C1OC1C(=O)O	-58.3	-57.2
CC(O)=C1OC1C(F)(F)F	CC(=O)C1OC1C(F)(F)F	-21.0	-20.9
C=C(O)C1OC1C(F)(F)F	CC(=O)C1OC1C(F)(F)F	-9.1	-9.9
CC(O)=C1OC1O	CC(=O)C1OC1O	-23.7	-22.9
C=C(O)C1OC1O	CC(=O)C1OC1O	-10.7	-11.3
CC(O)=CC1OC1C1CO1	CC(=O)CC1OC1C1CO1	-6.0	-6.1
C=C(O)CC1OC1C1CO1	CC(=O)CC1OC1C1CO1	-11.0	-10.9
CC(O)=CC1OC1c1ccco1	CC(=O)CC1OC1c1ccco1	-5.2	-6.0
C=C(O)CC1OC1c1ccco1	CC(=O)CC1OC1c1ccco1	-10.4	-11.1
CC(=O)NC1OC1=C(N)O	CC(=O)NC1OC1C(N)=O	-35.8	-36.4
CC(O)=NC1OC1C(N)=O	CC(=O)NC1OC1C(N)=O	-10.3	-11.5
CC(O)=NC1OC1=C(N)O	CC(=O)NC1OC1C(N)=O	-46.5	-47.3
CC(=O)NC1OC1C(=N)O	CC(=O)NC1OC1C(N)=O	-11.8	-12.5
CC(O)=NC1OC1C1CCC1	CC(=O)NC1OC1C1CCC1	-7.5	-8.8
C=C(O)NC1OC1C1CCC1	CC(=O)NC1OC1C1CCC1	-23.6	-24.4